# Bond lengths and angles (computed, isolated molecules, atoms numbered as in the SMILES, hydrogens last)

## C=C[C@@H](C)OC/C=C/COC

bond,length (Å)
C1=C2,1.332
C2-C3,1.500
C3-C4,1.514
C3-O5,1.426
O5-C6,1.421
C6-C7,1.497
C7=C8,1.332
C8-C9,1.490
C9-O10,1.413
O10-C11,1.408
C1-H12,1.081
C1-H13,1.083
C2-H14,1.085
C3-H15,1.096
C4-H16,1.088
C4-H17,1.089
C4-H18,1.089
C6-H19,1.089
C6-H20,1.094
C7-H21,1.086
C8-H22,1.085
C9-H23,1.096
C9-H24,1.099
C11-H25,1.095
C11-H26,1.086
C11-H27,1.095

angle,value (degrees)
C1-C2-C3,123.9
C2-C3-C4,111.6
C2-C3-O5,110.8
C4-C3-O5,106.2
C3-O5-C6,113.7
O5-C6-C7,112.2
C6-C7-C8,123.8
C7-C8-C9,123.8
C8-C9-O10,109.0
C9-O10-C11,111.2

## C=C[C@@H](C)OC/C=C\COC

bond,length (Å)
C1=C2,1.331
C2-C3,1.499
C3-C4,1.515
C3-O5,1.425
O5-C6,1.422
C6-C7,1.507
C7=C8,1.334
C8-C9,1.493
C9-O10,1.413
O10-C11,1.407
C1-H12,1.080
C1-H13,1.083
C2-H14,1.085
C3-H15,1.096
C4-H16,1.089
C4-H17,1.088
C4-H18,1.089
C6-H19,1.092
C6-H20,1.091
C7-H21,1.083
C8-H22,1.083
C9-H23,1.096
C9-H24,1.099
C11-H25,1.095
C11-H26,1.086
C11-H27,1.094

angle,value (degrees)
C1-C2-C3,123.8
C2-C3-C4,111.6
C2-C3-O5,111.1
C4-C3-O5,106.0
C3-O5-C6,113.8
O5-C6-C7,113.6
C6-C7-C8,123.7
C7-C8-C9,125.0
C8-C9-O10,107.8
C9-O10-C11,111.3